Computed bond dissociation enthalpies of CC(C#N)=NO (gas phase, 298.15 K, from a machine-learned potential, ±0.4 kcal/mol):

bond	radicals formed	bond dissociation enthalpy (kcal/mol)
C-C	C[C]=NO + [C]#N	121.8
C-C	[CH3] + N#C[C]=NO	98.0
C-H	[CH2]C(C#N)=NO + [H]	89.2
O-H	CC(C#N)=N[O] + [H]	85.2
N-O	CC(=[N])C#N + [OH]	65.1